Bonds broken and formed (computed, isolated molecules, 298.15 K, bond dissociation enthalpies in kcal/mol, from a machine-learned potential, ±0.4 kcal/mol)

CC1=NCCO1 + Cl (hydrogen chloride) → CC1=NCC(Cl)O1 + [H][H] (hydrogen); broken C-H in CC1=NCCO1 95.1, Cl-H in Cl (hydrogen chloride) 103.0; formed C-Cl in CC1=NCC(Cl)O1 82.3, H-H in [H][H] (hydrogen) 104.1; ΔH 198.1 - 186.4 = 11.7 kcal/mol